# Electron affinities of radicals (calculated, isolated molecules, 298.15 K, ±0.5 kcal/mol)

radical	anion	electron affinity (kcal/mol)
[CH2]S(=O)C=CCOC=C	C=COCC=CS([CH2-])=O	45.2